Conformers of C1CCN[C@@]23CCSC[C@H]2CCC[C@H]3CC1, calculated (gas phase, atoms numbered as in the SMILES, hydrogens last, ±0.4 kJ/mol)

| conformer | shape | energy above the lowest (kJ/mol) |
| --- | --- | --- |
| 1 | N4 on C5 axial; C14 on C5 equatorial; C11 on C10 equatorial; N4 on C5 axial; C6 on C5 equatorial; C9 on C10 equatorial; C15 on C14 equatorial | 0.0 |
| 2 | N4 on C5 axial; C14 on C5 equatorial; C11 on C10 equatorial; N4 on C5 axial; C6 on C5 equatorial; C9 on C10 equatorial; C15 on C14 equatorial | 20.7 |
| 3 | differs in other angles | 26.6 |